Conformers of O=C(O)[C@@H]1CCCN1 (calculated, gas phase, atoms numbered as in the SMILES, hydrogens last, ±0.1 kcal/mol)

conformer: shape, ΔE (kcal/mol)
1: O1-C2-O3-H9 179°; O1-C2-C4-C5 -61°; hydrogen bond O3-H···N8 1.86 Å, 0.00
2: O1-C2-O3-H9 179°; O1-C2-C4-C5 -52°; hydrogen bond O3-H···N8 1.88 Å, 0.56
3: O1-C2-O3-H9 0°; O1-C2-C4-C5 104°; hydrogen bond N8-H···O1 2.20 Å, 1.64
4: O1-C2-O3-H9 0°; O1-C2-C4-C5 -35°, 3.08
5: O1-C2-O3-H9 2°; O1-C2-C4-C5 -6°, 3.62